# Calculated bond lengths and angles (isolated molecules, atoms numbered as in the SMILES, hydrogens last)

## c1ccc(CCCc2cccc3c2NCC3)nc1

{"bond": "C1:C2", "length_angstrom": 1.390}
{"bond": "C2:C3", "length_angstrom": 1.385}
{"bond": "C3:C4", "length_angstrom": 1.397}
{"bond": "C4-C5", "length_angstrom": 1.502}
{"bond": "C5-C6", "length_angstrom": 1.535}
{"bond": "C6-C7", "length_angstrom": 1.533}
{"bond": "C7-C8", "length_angstrom": 1.506}
{"bond": "C8:C9", "length_angstrom": 1.400}
{"bond": "C9:C10", "length_angstrom": 1.389}
{"bond": "C10:C11", "length_angstrom": 1.398}
{"bond": "C11:C12", "length_angstrom": 1.380}
{"bond": "C12:C13", "length_angstrom": 1.402}
{"bond": "C13-N14", "length_angstrom": 1.397}
{"bond": "N14-C15", "length_angstrom": 1.468}
{"bond": "C15-C16", "length_angstrom": 1.535}
{"bond": "C4:N17", "length_angstrom": 1.339}
{"bond": "N17:C18", "length_angstrom": 1.337}
{"bond": "C18:C1", "length_angstrom": 1.386}
{"bond": "C13:C8", "length_angstrom": 1.394}
{"bond": "C16-C12", "length_angstrom": 1.507}
{"bond": "C1-H19", "length_angstrom": 1.080}
{"bond": "C2-H20", "length_angstrom": 1.081}
{"bond": "C3-H21", "length_angstrom": 1.081}
{"bond": "C5-H22", "length_angstrom": 1.091}
{"bond": "C5-H23", "length_angstrom": 1.090}
{"bond": "C6-H24", "length_angstrom": 1.092}
{"bond": "C6-H25", "length_angstrom": 1.093}
{"bond": "C7-H26", "length_angstrom": 1.091}
{"bond": "C7-H27", "length_angstrom": 1.092}
{"bond": "C9-H28", "length_angstrom": 1.084}
{"bond": "C10-H29", "length_angstrom": 1.081}
{"bond": "C11-H30", "length_angstrom": 1.082}
{"bond": "N14-H31", "length_angstrom": 1.016}
{"bond": "C15-H32", "length_angstrom": 1.097}
{"bond": "C15-H33", "length_angstrom": 1.088}
{"bond": "C16-H34", "length_angstrom": 1.093}
{"bond": "C16-H35", "length_angstrom": 1.088}
{"bond": "C18-H36", "length_angstrom": 1.083}

{"angle": "C2-C1-C18", "value_degrees": 118.1}
{"angle": "C1-C2-C3", "value_degrees": 118.7}
{"angle": "C2-C3-C4", "value_degrees": 119.5}
{"angle": "C3-C4-C5", "value_degrees": 120.6}
{"angle": "C3-C4-N17", "value_degrees": 121.6}
{"angle": "C5-C4-N17", "value_degrees": 117.7}
{"angle": "C4-C5-C6", "value_degrees": 112.2}
{"angle": "C5-C6-C7", "value_degrees": 113.9}
{"angle": "C6-C7-C8", "value_degrees": 112.5}
{"angle": "C7-C8-C9", "value_degrees": 120.4}
{"angle": "C7-C8-C13", "value_degrees": 122.8}
{"angle": "C9-C8-C13", "value_degrees": 116.7}
{"angle": "C8-C9-C10", "value_degrees": 122.4}
{"angle": "C9-C10-C11", "value_degrees": 119.9}

## C#CC[SiH2]CC=O

{"bond": "C1#C2", "length_angstrom": 1.206}
{"bond": "C2-C3", "length_angstrom": 1.456}
{"bond": "C3-Si4", "length_angstrom": 1.878}
{"bond": "Si4-C5", "length_angstrom": 1.885}
{"bond": "C5-C6", "length_angstrom": 1.492}
{"bond": "C6=O7", "length_angstrom": 1.210}
{"bond": "C1-H8", "length_angstrom": 1.061}
{"bond": "C3-H9", "length_angstrom": 1.092}
{"bond": "C3-H10", "length_angstrom": 1.091}
{"bond": "Si4-H11", "length_angstrom": 1.478}
{"bond": "Si4-H12", "length_angstrom": 1.474}
{"bond": "C5-H13", "length_angstrom": 1.090}
{"bond": "C5-H14", "length_angstrom": 1.091}
{"bond": "C6-H15", "length_angstrom": 1.105}

{"angle": "C1-C2-C3", "value_degrees": 176.4}
{"angle": "C2-C3-Si4", "value_degrees": 109.9}
{"angle": "C3-Si4-C5", "value_degrees": 108.3}
{"angle": "Si4-C5-C6", "value_degrees": 109.1}
{"angle": "C5-C6-O7", "value_degrees": 124.0}

## CC(C)(C(F)(F)F)[C@]12CNC[C@H]1CCO2

{"bond": "C1-C2", "length_angstrom": 1.532}
{"bond": "C2-C3", "length_angstrom": 1.533}
{"bond": "C2-C4", "length_angstrom": 1.528}
{"bond": "C4-F5", "length_angstrom": 1.340}
{"bond": "C4-F6", "length_angstrom": 1.344}
{"bond": "C4-F7", "length_angstrom": 1.343}
{"bond": "C2-C8", "length_angstrom": 1.555}
{"bond": "C8-C9", "length_angstrom": 1.551}
{"bond": "C9-N10", "length_angstrom": 1.457}
{"bond": "N10-C11", "length_angstrom": 1.462}
{"bond": "C11-C12", "length_angstrom": 1.541}
{"bond": "C12-C13", "length_angstrom": 1.528}
{"bond": "C13-C14", "length_angstrom": 1.519}
{"bond": "C14-O15", "length_angstrom": 1.421}
{"bond": "C12-C8", "length_angstrom": 1.560}
{"bond": "O15-C8", "length_angstrom": 1.433}
{"bond": "C1-H16", "length_angstrom": 1.089}
{"bond": "C1-H17", "length_angstrom": 1.088}
{"bond": "C1-H18", "length_angstrom": 1.086}
{"bond": "C3-H19", "length_angstrom": 1.086}
{"bond": "C3-H20", "length_angstrom": 1.088}
{"bond": "C3-H21", "length_angstrom": 1.088}
{"bond": "C9-H22", "length_angstrom": 1.092}
{"bond": "C9-H23", "length_angstrom": 1.084}
{"bond": "N10-H24", "length_angstrom": 1.012}
{"bond": "C11-H25", "length_angstrom": 1.094}
{"bond": "C11-H26", "length_angstrom": 1.088}
{"bond": "C12-H27", "length_angstrom": 1.084}
{"bond": "C13-H28", "length_angstrom": 1.090}
{"bond": "C13-H29", "length_angstrom": 1.089}
{"bond": "C14-H30", "length_angstrom": 1.087}
{"bond": "C14-H31", "length_angstrom": 1.096}

{"angle": "C1-C2-C3", "value_degrees": 108.9}
{"angle": "C1-C2-C4", "value_degrees": 107.5}
{"angle": "C1-C2-C8", "value_degrees": 110.1}
{"angle": "C3-C2-C4", "value_degrees": 107.5}
{"angle": "C3-C2-C8", "value_degrees": 109.7}
{"angle": "C4-C2-C8", "value_degrees": 113.0}
{"angle": "C2-C4-F5", "value_degrees": 111.0}
{"angle": "C2-C4-F6", "value_degrees": 113.3}
{"angle": "C2-C4-F7", "value_degrees": 113.4}
{"angle": "F5-C4-F6", "value_degrees": 106.3}
{"angle": "F5-C4-F7", "value_degrees": 106.2}
{"angle": "F6-C4-F7", "value_degrees": 106.1}
{"angle": "C2-C8-C9", "value_degrees": 115.9}
{"angle": "C2-C8-C12", "value_degrees": 116.5}